## Computed reaction enthalpies from bond strengths (isolated molecules, 298.15 K, bond dissociation enthalpies in kJ/mol, machine-learned potential, ±2 kJ/mol)

COC(=O)COCC(=O)OC + water (O) → COC(=O)COCO + methyl formate (COC=O): ΔH 36.3 kJ/mol
  broken: C-C in COC(=O)COCC(=O)OC 374.5, O-H in water (O) 496.4
  formed: C-O in COC(=O)COCO 418.7, C-H in methyl formate (COC=O) 415.9

COC(=O)COCC(C)(C)C + water (O) → COC(=O)COO + neopentane (CC(C)(C)C): ΔH 239.3 kJ/mol
  broken: O-C in COC(=O)COCC(C)(C)C 372.1, O-H in water (O) 496.4
  formed: O-O in COC(=O)COO 200.3, C-H in neopentane (CC(C)(C)C) 428.9